Effects of one substituent (calculated, isolated molecules, 298.15 K, ±2 kJ/mol)

**Bond dissociation enthalpy**

substituent: molecule | product | bond dissociation enthalpy (kJ/mol)
- methylthio: CSCOC(=O)c1cccc(SC)c1 | CSCO[C]=O + CSc1c[c]ccc1 | 449
- fluoro: CSc1cccc(C(=O)OCF)c1 | CSc1c[c]ccc1 + O=[C]OCF | 451
- cyclopropyl: CSc1cccc(C(=O)OCC2CC2)c1 | CSc1c[c]ccc1 + O=[C]OCC1CC1 | 449
- carboxy: CSc1cccc(C(=O)OCC(=O)O)c1 | CSc1c[c]ccc1 + O=[C]OCC(=O)O | 457
- formyl: CSc1cccc(C(=O)OCC=O)c1 | CSc1c[c]ccc1 + O=[C]OCC=O | 457

**Deprotonation enthalpy**

substituent: molecule | product | deprotonation enthalpy (kJ/mol)
- H: COP(=O)(OC)OCC(C)=O | [CH2-]C(=O)COP(=O)(OC)OC | 1482
- mercapto: COP(=O)(OC)OCC(=O)CS | COP(=O)(OC)OCC(=O)[CH-]S | 1437
- bromo: COP(=O)(OC)OCC(=O)CBr | COP(=O)(OC)OCC(=O)[CH-]Br | 1449
- hydroxymethyl: COP(=O)(OC)OCC(=O)CCO | COP(=O)(OC)OCC(=O)[CH-]CO | 1459
- methylthio: COP(=O)(OC)OCC(=O)CSC | COP(=O)(OC)OCC(=O)[CH-]SC | 1444

**Imine formation with methylamine with CN**

substituent: molecule | product | reaction enthalpy (kJ/mol)
- carbamoyl: NC(=O)CC(=O)CCl | CN=C(CCl)CC(N)=O + O | -14
- methoxy: COCC(=O)CCl | CN=C(CCl)COC + O | -9
- hydroperoxy: O=C(CCl)COO | CN=C(CCl)COO + O | -10
- fluoro: O=C(CF)CCl | CN=C(CF)CCl + O | -13
- acetamido: CC(=O)NCC(=O)CCl | CN=C(CCl)CNC(C)=O + O | -9